Computed effects of one substituent (gas phase, 298.15 K, ±2 kJ/mol)

Bond dissociation enthalpy:

substituent    molecule                       product                                bond dissociation enthalpy (kJ/mol)
dimethylamino  CSc1cc2ccc(N(C)C)cc2o1         CSc1cc2[c]cc(N(C)C)cc2o1 + [H]         473
methyl         CSc1cc2ccc(C)cc2o1             CSc1cc2[c]cc(C)cc2o1 + [H]             474
carbamoyl      CSc1cc2ccc(C(N)=O)cc2o1        CSc1cc2[c]cc(C(N)=O)cc2o1 + [H]        476
acetyl         CSc1cc2ccc(C(C)=O)cc2o1        CSc1cc2[c]cc(C(C)=O)cc2o1 + [H]        476
nitro          CSc1cc2ccc([N+](=O)[O-])cc2o1  CSc1cc2[c]cc([N+](=O)[O-])cc2o1 + [H]  478

substituent      molecule         product                   bond dissociation enthalpy (kJ/mol)
H                CC(Br)CN         CC(Br)C[NH] + [H]         421
methoxycarbonyl  COC(=O)CC(Br)CN  COC(=O)CC(Br)C[NH] + [H]  423
fluoro           NCC(Br)CF        [NH]CC(Br)CF + [H]        424
dimethylamino    CN(C)CC(Br)CN    CN(C)CC(Br)C[NH] + [H]    424
2-oxopropyl      CC(=O)CCC(Br)CN  CC(=O)CCC(Br)C[NH] + [H]  426

Deprotonation enthalpy:

substituent        molecule                           product                               deprotonation enthalpy (kJ/mol)
4-nitrophenyl      O=C(CO)C(O)c1ccc([N+](=O)[O-])cc1  O=C(CO)C([O-])c1ccc([N+](=O)[O-])cc1  1413
4-fluorophenyl     O=C(CO)C(O)c1ccc(F)cc1             O=C(CO)C([O-])c1ccc(F)cc1             1443
hydroxy            O=C(CO)C(O)O                       O=C(CO)C([O-])O                       1445
dimethylphosphino  CP(C)C(O)C(=O)CO                   CP(C)C([O-])C(=O)CO                   1460
4-aminophenyl      Nc1ccc(C(O)C(=O)CO)cc1             Nc1ccc(C([O-])C(=O)CO)cc1             1487